# Computed geometry and vibrations (gas phase, Å, at the energy minimum)

## CC(=C=O)CC(F)(F)F, C5H5F3O

14
C5H5F3O
C 1.191 -0.309 1.284
C 0.391 -0.693 0.065
C 0.057 -1.950 -0.133
O -0.221 -3.066 -0.309
C -0.027 0.336 -0.948
C -1.231 1.144 -0.526
F -1.033 1.779 0.636
F -1.518 2.077 -1.442
F -2.317 0.381 -0.381
H 1.480 -1.188 1.856
H 2.101 0.211 0.985
H 0.622 0.350 1.938
H 0.786 1.043 -1.119
H -0.280 -0.116 -1.905

Vibrational wavenumbers, cm⁻¹: 32, 70, 133, 165, 178, 278, 301, 376, 399, 528, 540, 542, 663, 686, 797, 849, 924, 1027, 1060, 1120, 1182, 1248, 1295, 1312, 1390, 1424, 1435, 1470, 1490, 1523, 2190, 3038, 3064, 3108, 3125, 3134
Zero-point energy: 60.2 kcal/mol
Entropy at 298.15 K (vibrations below 60 cm^-1 counted as 60): 395.8 J/(mol K)
Rotational constants (GHz): 2.707, 1.051, 0.895

## CP(C)[C@H](N[C@@H]1CCNCS1)[C@H]1CCC[C@H]2C[C@@H](CO)C[C@H]2CC1, C19H37N2OPS

61
C19H37N2OPS
C -2.850 -1.806 3.345
P -1.455 -2.167 2.209
C -0.073 -1.638 3.303
C -1.601 -0.674 1.098
N -2.857 -0.870 0.385
C -3.512 0.224 -0.289
C -5.016 0.167 -0.059
C -5.793 1.298 -0.732
N -5.671 1.356 -2.183
C -4.310 1.515 -2.609
S -3.162 0.180 -2.094
C -0.308 -0.462 0.278
C -0.148 -1.494 -0.850
C 1.184 -2.240 -0.843
C 2.452 -1.446 -1.154
C 2.947 -0.455 -0.093
C 4.479 -0.275 -0.223
C 4.773 1.196 0.058
C 6.097 1.672 -0.501
O 7.216 1.030 0.092
C 3.562 1.866 -0.575
C 2.378 1.006 -0.121
C 1.120 1.285 -0.938
C -0.187 0.979 -0.215
H -2.776 -0.801 3.766
H -3.786 -1.895 2.799
H -2.850 -2.531 4.158
H 0.889 -1.774 2.811
H -0.081 -2.271 4.191
H -0.172 -0.597 3.616
H -1.739 0.198 1.749
H -2.859 -1.713 -0.173
H -3.115 1.162 0.109
H -5.183 0.203 1.021
H -5.381 -0.800 -0.413
H -6.850 1.218 -0.481
H -5.446 2.259 -0.340
H -6.058 0.514 -2.592
H -4.250 1.547 -3.694
H -3.929 2.458 -2.214
H 0.513 -0.614 0.987
H -0.930 -2.253 -0.762
H -0.307 -1.016 -1.819
H 1.306 -2.720 0.134
H 1.119 -3.051 -1.571
H 3.251 -2.181 -1.287
H 2.358 -0.942 -2.121
H 2.731 -0.892 0.886
H 4.771 -0.489 -1.258
H 5.024 -0.966 0.420
H 4.765 1.377 1.137
H 6.234 2.735 -0.308
H 6.101 1.527 -1.589
H 7.140 0.089 -0.079
H 3.652 1.820 -1.667
H 3.441 2.914 -0.297
H 2.163 1.285 0.917
H 1.116 2.347 -1.198
H 1.160 0.751 -1.890
H -1.018 1.205 -0.885
H -0.270 1.648 0.648

Vibrational wavenumbers, cm⁻¹: 24, 25, 31, 41, 47, 56, 70, 77, 102, 114, 141, 149, 164, 175, 181, 202, 211, 224, 225, 231, 256, 268, 278, 284, 288, 291, 311, 344, 359, 361, 382, 409, 421, 435, 439, 444, 479, 495, 522, 560, 562, 578, 625, 656, 676, 687, 695, 728, 731, 784, 795, 802, 830, 845, 857, 868, 870, 873, 880, 889, 907, 916, 931, 944, 964, 966, 972, 986, 1018, 1021, 1034, 1036, 1040, 1041, 1053, 1078, 1091, 1108, 1116, 1120, 1124, 1134, 1149, 1157, 1163, 1168, 1176, 1191, 1192, 1196, 1203, 1242, 1249, 1257, 1258, 1268, 1278, 1278, 1294, 1297, 1304, 1310, 1312, 1324, 1327, 1333, 1339, 1345, 1351, 1357, 1360, 1367, 1368, 1378, 1388, 1391, 1394, 1397, 1399, 1406, 1408, 1418, 1432, 1465, 1467, 1471, 1472, 1475, 1479, 1483, 1486, 1487, 1490, 1493, 1494, 1502, 1504, 1505, 1510, 1515, 2989, 2991, 2992, 2994, 3003, 3004, 3005, 3013, 3019, 3023, 3023, 3025, 3026, 3026, 3029, 3032, 3032, 3036, 3051, 3051, 3056, 3065, 3073, 3077, 3078, 3083, 3085, 3094, 3095, 3107, 3110, 3123, 3125, 3142, 3519, 3544, 3844
Zero-point energy: 344.9 kcal/mol
Entropy at 298.15 K (vibrations below 60 cm^-1 counted as 60): 729.0 J/(mol K)
Rotational constants (GHz): 0.319, 0.097, 0.082

## O=C(C[C@](O)(c1ccccn1)[C@H]1OCCCS1)C1CCCCC1, C18H25NO3S

48
C18H25NO3S
O 0.498 -1.380 2.085
C 0.913 -0.592 1.259
C 0.857 -0.927 -0.220
C -0.543 -0.625 -0.775
O -0.854 0.720 -0.508
C -1.597 -1.525 -0.135
C -1.531 -2.915 -0.197
C -2.541 -3.653 0.394
C -3.580 -2.984 1.034
C -3.559 -1.599 1.047
N -2.590 -0.881 0.471
C -0.559 -0.874 -2.297
O -1.890 -0.744 -2.715
C -2.034 -0.654 -4.129
C -1.748 0.772 -4.599
C -0.717 1.435 -3.689
S 0.565 0.249 -3.218
C 1.522 0.737 1.636
C 3.053 0.600 1.602
C 3.722 1.920 1.967
C 3.249 2.419 3.328
C 1.729 2.542 3.367
C 1.059 1.222 3.003
H 1.571 -0.322 -0.778
H 1.095 -1.982 -0.351
H -1.726 0.692 -0.076
H -0.706 -3.407 -0.690
H -2.518 -4.733 0.365
H -4.385 -3.521 1.512
H -4.343 -1.036 1.534
H -0.187 -1.886 -2.500
H -1.358 -1.366 -4.609
H -3.057 -0.950 -4.346
H -1.387 0.745 -5.628
H -2.664 1.364 -4.581
H -0.208 2.258 -4.186
H -1.170 1.805 -2.774
H 1.226 1.456 0.866
H 3.386 0.266 0.617
H 3.348 -0.171 2.321
H 4.807 1.800 1.961
H 3.480 2.666 1.204
H 3.715 3.378 3.561
H 3.570 1.712 4.098
H 1.413 3.316 2.661
H 1.402 2.866 4.357
H 1.303 0.460 3.747
H -0.027 1.325 3.005

Vibrational wavenumbers, cm⁻¹: 15, 28, 31, 46, 52, 71, 72, 100, 125, 148, 175, 192, 206, 233, 238, 253, 270, 282, 310, 319, 349, 376, 389, 409, 437, 445, 454, 475, 492, 510, 541, 586, 595, 627, 636, 675, 708, 757, 759, 768, 778, 793, 794, 802, 830, 854, 887, 896, 898, 908, 917, 926, 939, 949, 980, 997, 1011, 1018, 1024, 1038, 1052, 1060, 1068, 1073, 1077, 1092, 1093, 1113, 1122, 1132, 1137, 1168, 1174, 1181, 1200, 1209, 1230, 1253, 1268, 1273, 1281, 1290, 1296, 1300, 1310, 1316, 1320, 1330, 1333, 1350, 1355, 1366, 1370, 1376, 1387, 1390, 1407, 1420, 1455, 1475, 1476, 1481, 1487, 1490, 1490, 1493, 1498, 1511, 1511, 1514, 1623, 1647, 1758, 2984, 3016, 3017, 3020, 3023, 3035, 3036, 3041, 3043, 3059, 3069, 3073, 3074, 3079, 3085, 3089, 3091, 3119, 3120, 3147, 3183, 3191, 3205, 3217, 3580
Zero-point energy: 257.4 kcal/mol
Entropy at 298.15 K (vibrations below 60 cm^-1 counted as 60): 638.8 J/(mol K)
Rotational constants (GHz): 0.318, 0.175, 0.129

## C[Si](C)(C)[C@@H]1CC[C@@H](O)CC1, C9H20OSi

31
C9H20OSi
C -0.825 -0.767 -2.934
Si -0.014 0.459 -1.777
C 1.838 0.428 -2.041
C -0.665 2.175 -2.139
C -0.423 -0.000 0.003
C 0.146 0.999 1.018
C -0.230 0.622 2.451
C 0.230 -0.788 2.782
O -0.186 -1.189 4.082
C -0.347 -1.786 1.801
C 0.027 -1.422 0.366
H -0.657 -0.489 -3.975
H -0.430 -1.774 -2.792
H -1.904 -0.806 -2.771
H 2.349 1.140 -1.391
H 2.253 -0.561 -1.844
H 2.083 0.689 -3.072
H -1.740 2.233 -1.955
H -0.492 2.445 -3.181
H -0.180 2.928 -1.517
H -1.519 0.031 0.085
H -0.204 2.010 0.802
H 1.238 1.021 0.930
H 0.209 1.331 3.159
H -1.315 0.664 2.575
H 1.326 -0.826 2.717
H 0.153 -0.552 4.715
H 0.005 -2.786 2.057
H -1.434 -1.783 1.914
H -0.408 -2.150 -0.320
H 1.114 -1.496 0.251

Vibrational wavenumbers, cm⁻¹: 28, 66, 105, 147, 149, 162, 167, 188, 196, 203, 226, 267, 268, 280, 315, 349, 410, 457, 474, 544, 629, 674, 693, 698, 715, 762, 778, 797, 824, 859, 860, 878, 909, 915, 970, 993, 1040, 1066, 1085, 1109, 1124, 1133, 1202, 1225, 1266, 1285, 1287, 1292, 1294, 1301, 1315, 1346, 1357, 1371, 1382, 1406, 1444, 1459, 1461, 1462, 1471, 1472, 1478, 1486, 1490, 1496, 1507, 2970, 2972, 3006, 3010, 3017, 3025, 3026, 3026, 3033, 3064, 3070, 3072, 3089, 3106, 3106, 3108, 3109, 3111, 3111, 3834
Zero-point energy: 172.9 kcal/mol
Entropy at 298.15 K (vibrations below 60 cm^-1 counted as 60): 493.6 J/(mol K)
Rotational constants (GHz): 1.852, 0.485, 0.448

## COOCc1ccc(OC)cc1, C9H12O3

24
C9H12O3
C 2.171 1.878 -1.348
O 2.081 2.420 -0.045
O 0.818 3.139 -0.007
C 0.048 2.507 1.011
C -0.368 1.114 0.651
C -1.397 0.896 -0.271
C -1.750 -0.383 -0.656
C -1.075 -1.484 -0.120
O -1.493 -2.700 -0.558
C -0.830 -3.831 -0.028
C -0.050 -1.288 0.800
C 0.292 0.012 1.175
H 1.378 1.151 -1.527
H 2.133 2.668 -2.097
H 3.143 1.388 -1.377
H 0.610 2.521 1.946
H -0.815 3.167 1.106
H -1.920 1.744 -0.694
H -2.544 -0.559 -1.367
H -1.300 -4.695 -0.485
H 0.232 -3.820 -0.278
H -0.947 -3.885 1.056
H 0.486 -2.121 1.227
H 1.096 0.163 1.883

Vibrational wavenumbers, cm⁻¹: 36, 50, 90, 106, 134, 196, 221, 249, 266, 335, 375, 409, 423, 452, 493, 525, 601, 646, 726, 771, 809, 826, 840, 862, 950, 978, 996, 1028, 1038, 1062, 1083, 1130, 1183, 1183, 1195, 1213, 1216, 1242, 1278, 1292, 1337, 1355, 1383, 1454, 1455, 1476, 1480, 1483, 1507, 1518, 1519, 1557, 1632, 1665, 3023, 3030, 3046, 3091, 3104, 3111, 3134, 3160, 3177, 3183, 3207, 3221
Zero-point energy: 124.1 kcal/mol
Entropy at 298.15 K (vibrations below 60 cm^-1 counted as 60): 451.5 J/(mol K)
Rotational constants (GHz): 2.041, 0.483, 0.458

## FCc1cccc(/C=C\c2ccc(Cl)cc2)c1, C15H12ClF

29
C15H12ClF
F 4.256 1.262 0.181
C 2.987 0.873 0.592
C 1.978 1.149 -0.480
C 1.976 2.377 -1.143
C 1.029 2.630 -2.125
C 0.069 1.671 -2.435
C 0.039 0.450 -1.760
C -0.981 -0.556 -2.106
C -1.649 -1.359 -1.262
C -1.599 -1.346 0.210
C -1.594 -0.151 0.937
C -1.549 -0.158 2.323
C -1.510 -1.373 2.996
Cl -1.439 -1.388 4.726
C -1.538 -2.575 2.303
C -1.592 -2.552 0.915
C 1.021 0.195 -0.797
H 2.763 1.435 1.499
H 3.023 -0.189 0.830
H 2.728 3.116 -0.902
H 1.035 3.574 -2.651
H -0.669 1.874 -3.200
H -1.197 -0.657 -3.163
H -2.309 -2.100 -1.700
H -1.629 0.792 0.411
H -1.548 0.766 2.882
H -1.519 -3.509 2.843
H -1.618 -3.486 0.370
H 1.036 -0.765 -0.297

Vibrational wavenumbers, cm⁻¹: 1, 22, 29, 52, 89, 138, 159, 186, 228, 264, 304, 319, 374, 389, 416, 438, 461, 490, 516, 572, 602, 640, 641, 693, 719, 738, 756, 775, 813, 828, 843, 871, 916, 929, 950, 969, 986, 988, 998, 1016, 1034, 1035, 1063, 1112, 1119, 1122, 1163, 1187, 1197, 1207, 1244, 1263, 1279, 1302, 1321, 1332, 1347, 1406, 1424, 1443, 1479, 1514, 1521, 1531, 1608, 1629, 1642, 1658, 1682, 3053, 3109, 3146, 3165, 3177, 3177, 3181, 3191, 3193, 3205, 3211, 3213
Zero-point energy: 141.5 kcal/mol
Entropy at 298.15 K (vibrations below 60 cm^-1 counted as 60): 514.3 J/(mol K)
Rotational constants (GHz): 0.599, 0.242, 0.193